Conformers (calculated, isolated molecules, atoms numbered as in the SMILES, hydrogens last, ±0.1 kcal/mol):

O=C(F)CCc1ccccc1:

{"conformer": "1", "shape": "O1-C2-C4-C5 0°; C2-C4-C5-C6 180°; C4-C5-C6-C7 89°", "relative_energy_kcal_per_mol": 0.00}
{"conformer": "2", "shape": "O1-C2-C4-C5 -14°; C2-C4-C5-C6 -73°; C4-C5-C6-C7 -82°", "relative_energy_kcal_per_mol": 0.00}

O=C(F)CF:

{"conformer": "1", "shape": "O1-C2-C4-F5 0°", "relative_energy_kcal_per_mol": 0.00}
{"conformer": "2", "shape": "O1-C2-C4-F5 179°", "relative_energy_kcal_per_mol": 1.00}

O=C(O)C(=O)CCCO:

{"conformer": "1", "shape": "O1-C2-O3-H10 179°; O1-C2-C4-O5 -174°; C2-C4-C6-C7 97°; C4-C6-C7-C8 -61°; C6-C7-C8-O9 68°; hydrogen bond O3-H···O5 2.00 Å", "relative_energy_kcal_per_mol": 0.00}
{"conformer": "2", "shape": "O1-C2-O3-H10 -180°; O1-C2-C4-O5 180°; C2-C4-C6-C7 -177°; C4-C6-C7-C8 71°; C6-C7-C8-O9 59°; hydrogen bond O3-H···O5 2.00 Å", "relative_energy_kcal_per_mol": 1.46}
{"conformer": "3", "shape": "O1-C2-O3-H10 -180°; O1-C2-C4-O5 178°; C2-C4-C6-C7 87°; C4-C6-C7-C8 54°; C6-C7-C8-O9 51°; hydrogen bond O3-H···O5 2.02 Å", "relative_energy_kcal_per_mol": 1.97}
{"conformer": "4", "shape": "O1-C2-O3-H10 -180°; O1-C2-C4-O5 180°; C2-C4-C6-C7 -178°; C4-C6-C7-C8 -178°; C6-C7-C8-O9 60°; hydrogen bond O3-H···O5 2.01 Å", "relative_energy_kcal_per_mol": 1.98}
{"conformer": "5", "shape": "O1-C2-O3-H10 -180°; O1-C2-C4-O5 179°; C2-C4-C6-C7 -76°; C4-C6-C7-C8 177°; C6-C7-C8-O9 60°; hydrogen bond O3-H···O5 2.00 Å", "relative_energy_kcal_per_mol": 2.09}

O=C(O)C(=O)C[SiH3]:

{"conformer": "1", "shape": "O1-C2-O3-H8 180°; O1-C2-C4-O5 -180°; C2-C4-C6-Si7 86°; hydrogen bond O3-H···O5 2.00 Å", "relative_energy_kcal_per_mol": 0.00}
{"conformer": "2", "shape": "O1-C2-O3-H8 180°; O1-C2-C4-O5 -180°; C2-C4-C6-Si7 -180°; hydrogen bond O3-H···O5 2.02 Å", "relative_energy_kcal_per_mol": 2.08}
{"conformer": "3", "shape": "O1-C2-O3-H8 0°; O1-C2-C4-O5 176°; C2-C4-C6-Si7 -87°", "relative_energy_kcal_per_mol": 3.15}
{"conformer": "4", "shape": "O1-C2-O3-H8 0°; O1-C2-C4-O5 179°; C2-C4-C6-Si7 179°", "relative_energy_kcal_per_mol": 4.68}
{"conformer": "5", "shape": "O1-C2-O3-H8 0°; O1-C2-C4-O5 13°; C2-C4-C6-Si7 81°", "relative_energy_kcal_per_mol": 5.04}

O=C(O)C(=O)Cc1ccc(Cl)cc1:

{"conformer": "1", "shape": "O1-C2-O3-H14 -179°; O1-C2-C4-O5 176°; C2-C4-C6-C7 -82°; C4-C6-C7-C8 94°; hydrogen bond O3-H···O5 2.02 Å", "relative_energy_kcal_per_mol": 0.00}
{"conformer": "2", "shape": "O1-C2-O3-H14 180°; O1-C2-C4-O5 -180°; C2-C4-C6-C7 -180°; C4-C6-C7-C8 88°; hydrogen bond O3-H···O5 2.02 Å", "relative_energy_kcal_per_mol": 1.01}
{"conformer": "3", "shape": "O1-C2-O3-H14 0°; O1-C2-C4-O5 -162°; C2-C4-C6-C7 74°; C4-C6-C7-C8 74°", "relative_energy_kcal_per_mol": 2.55}
{"conformer": "4", "shape": "O1-C2-O3-H14 0°; O1-C2-C4-O5 180°; C2-C4-C6-C7 180°; C4-C6-C7-C8 -89°", "relative_energy_kcal_per_mol": 3.69}
{"conformer": "5", "shape": "O1-C2-O3-H14 0°; O1-C2-C4-O5 27°; C2-C4-C6-C7 65°; C4-C6-C7-C8 62°", "relative_energy_kcal_per_mol": 4.47}

O=C(O)C(=O)Cc1ccc(F)cc1:

{"conformer": "1", "shape": "O1-C2-O3-H14 -179°; O1-C2-C4-O5 176°; C2-C4-C6-C7 -82°; C4-C6-C7-C8 94°; hydrogen bond O3-H···O5 2.02 Å", "relative_energy_kcal_per_mol": 0.00}
{"conformer": "2", "shape": "O1-C2-O3-H14 180°; O1-C2-C4-O5 -180°; C2-C4-C6-C7 180°; C4-C6-C7-C8 89°; hydrogen bond O3-H···O5 2.02 Å", "relative_energy_kcal_per_mol": 1.05}
{"conformer": "3", "shape": "O1-C2-O3-H14 0°; O1-C2-C4-O5 160°; C2-C4-C6-C7 -74°; C4-C6-C7-C8 103°", "relative_energy_kcal_per_mol": 2.60}